Proton affinities of NCCC(Cl)C(F)F, computed (gas phase, 298.15 K, ±0.5 kcal/mol):

ion formed          atom  proton affinity (kcal/mol)
[NH3+]CCC(Cl)C(F)F  N     218.7